Conformers of C#Cc1c(/C=C/c2cccnn2)noc1C, calculated (isolated molecules, atoms numbered as in the SMILES, hydrogens last, ±0.4 kJ/mol):

{"conformer": "1", "shape": "C3-C4-C5-C6 1°; C5-C6-C7-C8 2°", "energy_above_the_lowest_kj_per_mol": 0.00}
{"conformer": "2", "shape": "C3-C4-C5-C6 3°; C5-C6-C7-C8 -176°", "energy_above_the_lowest_kj_per_mol": 0.79}
{"conformer": "3", "shape": "C3-C4-C5-C6 180°; C5-C6-C7-C8 180°", "energy_above_the_lowest_kj_per_mol": 5.54}
{"conformer": "4", "shape": "C3-C4-C5-C6 170°; C5-C6-C7-C8 -6°", "energy_above_the_lowest_kj_per_mol": 6.77}